Distorted molecules: calculated positions (Å), displacements from the relaxed shape (Å), forces (eV/Å, ±0.009) and work on the way back, half of force times distance (eV); atoms in the order of the SMILES, hydrogens last

# C=C[C@H](C[C@@H](C=C)c1ccncc1)B(O)O

atom x y z dx dy dz Fx Fy Fz work
C1 2.40 0.54 -2.77 -0.10 0.01 -0.04 9.89 0.70 -5.44 0.38
C2 1.47 0.44 -1.99 0.05 -0.01 -0.04 -8.65 -0.78 5.63 0.32
C3 1.24 1.23 -0.67 0.00 0.01 0.01 -0.24 0.25 -1.04 0.00
C4 1.40 0.37 0.58 -0.05 0.03 0.01 2.54 -2.46 -3.16 0.12
C5 0.66 -0.97 0.59 0.05 -0.02 -0.02 -2.11 2.00 3.49 0.11
C6 0.99 -1.72 1.88 0.06 0.00 0.01 -1.57 2.22 -1.52 0.05
C7 1.49 -2.91 1.89 -0.03 0.00 0.01 2.13 -3.21 0.10 0.03
C8 -0.88 -0.69 0.57 -0.01 -0.01 0.05 -0.25 -1.58 -2.71 0.06
C9 -1.59 0.11 1.41 -0.07 -0.04 -0.02 3.11 1.30 1.58 0.15
C10 -2.93 0.43 1.24 -0.05 0.03 -0.03 1.97 0.33 2.30 0.08
N11 -3.65 -0.08 0.35 -0.03 0.01 0.08 -1.09 -2.79 -4.82 0.19
C12 -2.97 -0.96 -0.61 0.02 -0.06 -0.02 -2.41 1.70 1.00 0.09
C13 -1.65 -1.26 -0.56 -0.01 -0.04 -0.06 -0.33 2.62 4.27 0.18
B14 -0.14 2.07 -0.58 -0.02 0.02 0.05 -0.10 -2.91 -4.79 0.15
O15 -1.07 1.85 -1.69 -0.03 -0.04 -0.06 -0.18 1.97 2.73 0.12
O16 -0.26 2.92 0.38 0.00 -0.01 -0.03 -0.32 1.70 2.08 0.04
H17 3.37 1.16 -2.51 0.05 -0.02 -0.03 -2.15 -0.92 -0.47 0.04
H18 2.61 -0.11 -3.67 0.03 -0.06 -0.03 -0.85 0.95 1.01 0.06
H19 0.58 -0.20 -2.28 -0.03 0.01 -0.03 1.02 0.52 0.44 0.02
H20 2.06 1.99 -0.68 0.03 0.01 -0.04 -0.24 -0.14 0.36 0.01
H21 2.47 0.07 0.62 -0.03 0.03 0.00 -0.27 0.10 0.02 -0.01
H22 1.28 0.89 1.44 0.04 -0.04 -0.02 -0.95 1.96 2.99 0.09
H23 0.97 -1.54 -0.20 0.08 0.03 0.04 0.37 -1.34 -2.08 0.05
H24 0.63 -1.26 2.78 -0.04 -0.02 -0.02 0.10 0.34 0.63 0.01
H25 1.80 -3.44 0.94 0.01 -0.02 -0.02 -0.42 0.64 1.29 0.02
H26 1.75 -3.39 2.87 0.01 0.03 0.06 -0.37 0.17 -1.05 0.03
H27 -0.98 0.66 2.21 0.01 0.06 -0.04 -1.10 -0.80 -0.90 0.01
H28 -3.35 1.08 1.98 0.05 0.03 0.01 -0.57 0.42 0.18 0.01
H29 -3.63 -1.29 -1.42 -0.04 0.01 -0.03 0.41 0.08 0.67 0.02
H30 -1.24 -1.92 -1.19 -0.05 -0.05 0.05 1.47 -1.99 -2.27 0.04
H31 -1.88 2.43 -1.52 -0.03 0.04 0.00 1.46 -1.28 -0.55 0.05
H32 -1.09 3.39 0.44 -0.01 -0.02 0.02 -0.31 0.25 0.06 0.00

Sum of the work: 2.52 eV. Energy above the relaxed shape: 2.48 eV

# COC(=O)CC(=O)O[C@H](C)COc1ccccc1

atom x y z dx dy dz Fx Fy Fz work
C1 -2.64 1.23 -0.91 -0.08 -0.06 -0.04 3.94 2.49 -0.24 0.23
O2 -2.03 1.39 0.36 -0.03 0.05 -0.09 0.04 -1.24 2.92 0.16
C3 -0.94 2.14 0.59 0.06 -0.07 -0.01 -1.87 0.98 1.56 0.10
O4 -0.55 2.91 -0.21 0.02 -0.01 0.06 1.54 1.14 -1.80 0.04
C5 -0.50 2.18 2.13 -0.01 -0.01 0.10 1.12 -1.00 -3.86 0.19
C6 -0.10 0.78 2.39 0.08 -0.01 -0.12 -13.31 6.27 17.51 1.61
O7 -0.68 0.36 3.63 -0.08 0.06 0.11 3.48 0.87 -6.11 0.45
O8 0.56 0.22 1.68 -0.09 0.04 0.03 7.89 -7.04 -9.94 0.64
C9 0.88 -1.11 1.88 -0.12 0.07 -0.10 2.95 -3.89 5.21 0.57
C10 2.17 -1.16 3.00 0.02 0.04 0.03 -6.18 5.63 -1.02 -0.04
C11 1.34 -1.84 0.68 -0.04 0.02 0.00 -0.68 0.91 0.25 -0.02
O12 0.28 -2.04 -0.16 0.01 -0.03 0.02 -1.78 -1.37 -1.25 0.00
C13 0.12 -1.39 -1.33 -0.05 -0.14 -0.03 6.21 7.39 2.61 0.71
C14 -0.72 -1.72 -2.23 -0.04 0.02 0.06 -6.42 -4.80 -6.42 0.11
C15 -0.96 -1.08 -3.55 -0.11 -0.04 -0.08 6.61 5.27 7.81 0.78
C16 -0.14 0.27 -3.65 0.04 0.11 0.04 -6.05 -5.55 -8.19 0.59
C17 0.83 0.67 -2.88 0.17 0.02 -0.18 -3.49 -12.84 6.84 1.04
C18 0.82 -0.03 -1.60 -0.02 0.01 -0.10 0.14 -2.29 -0.05 0.01
H19 -1.81 0.92 -1.51 -0.02 -0.06 0.07 -0.10 -0.50 -1.02 0.02
H20 -3.36 0.52 -0.82 -0.01 -0.03 0.00 -2.23 -1.87 0.28 -0.04
H21 -2.92 2.20 -1.24 0.03 -0.06 -0.09 -0.82 0.46 -0.43 0.01
H22 0.44 2.74 2.17 0.03 -0.06 0.10 -0.66 0.55 -0.06 0.03
H23 -1.34 2.55 2.68 -0.10 -0.05 -0.01 -0.11 -0.03 0.70 0.00
H24 0.14 -1.83 2.43 0.02 -0.17 0.03 0.43 2.39 -1.26 0.22
H25 1.87 -0.58 3.90 0.02 0.11 0.01 -0.14 -0.85 -0.48 0.05
H26 2.42 -2.07 3.15 0.00 0.15 -0.07 1.36 -6.43 1.42 0.53
H27 2.96 -0.67 2.63 -0.06 0.03 0.07 2.97 1.96 -1.82 0.12
H28 1.80 -2.73 0.98 0.07 0.14 0.06 -0.32 -2.12 0.95 0.13
H29 2.19 -1.47 0.24 0.00 -0.14 0.05 1.82 2.17 -1.66 0.19
H30 -1.31 -2.75 -2.02 -0.12 -0.07 0.09 1.20 2.26 -0.57 0.18
H31 -1.48 -1.55 -4.23 0.03 -0.11 0.00 -2.76 -1.72 -3.54 -0.05
H32 -0.29 0.69 -4.74 0.02 -0.01 -0.13 0.30 -0.26 2.45 0.15
H33 1.05 1.51 -2.92 -0.11 -0.09 -0.09 4.82 13.04 -0.69 0.82
H34 1.41 0.37 -0.78 -0.04 -0.02 -0.05 0.07 0.02 -0.09 0.00

Sum of the work: 9.56 eV. Energy above the relaxed shape: 9.65 eV

# C=C(C)CC(=O)C(=O)CCN

atom x y z dx dy dz Fx Fy Fz work
C1 -0.27 -2.14 1.78 -0.03 0.02 0.01 5.08 -2.14 0.55 0.09
C2 -1.25 -1.64 1.15 0.08 0.00 -0.04 -6.64 2.14 -0.61 0.25
C3 -2.55 -1.13 1.94 -0.02 0.05 -0.02 1.10 -2.83 0.71 0.09
C4 -1.45 -1.46 -0.36 -0.06 -0.02 -0.05 7.31 0.47 2.32 0.28
C5 -1.03 -0.01 -0.56 0.03 -0.01 0.02 -4.60 2.18 -1.44 0.09
O6 -1.91 0.91 -0.66 -0.02 0.02 -0.02 2.87 -2.85 0.60 0.06
C7 0.40 0.33 -0.77 -0.03 -0.02 -0.03 -1.82 3.18 1.47 0.03
O8 1.20 -0.50 -0.90 -0.04 0.04 -0.02 3.49 -4.34 -0.88 0.15
C9 0.77 1.75 -0.70 -0.01 -0.06 0.01 -0.52 2.76 0.84 0.08
C10 2.25 2.09 -0.83 -0.02 0.03 0.07 0.88 -2.72 -1.96 0.12
N11 2.71 1.64 -2.26 0.04 -0.03 -0.01 -2.64 -0.07 2.23 0.06
H12 -0.19 -2.28 2.88 0.00 0.00 0.04 -0.19 0.30 -1.07 0.02
H13 0.64 -2.45 1.13 0.03 0.02 -0.05 -1.40 0.34 1.43 0.05
H14 -2.32 -1.29 3.03 0.04 -0.03 0.00 -0.30 0.32 -0.79 0.01
H15 -3.47 -1.78 1.73 -0.07 -0.01 0.04 1.33 1.09 -0.08 0.05
H16 -2.73 -0.09 1.78 0.03 0.05 0.06 -0.35 0.82 -0.35 0.00
H17 -0.65 -2.14 -0.78 0.02 -0.05 0.03 -1.14 0.83 -0.19 0.04
H18 -2.36 -1.61 -0.69 0.04 0.03 -0.01 -4.35 -0.82 -1.37 0.09
H19 0.19 2.26 -1.50 -0.01 -0.05 -0.02 0.30 -0.05 0.51 0.01
H20 0.41 2.20 0.29 -0.02 -0.01 0.05 0.09 -0.71 -1.26 0.03
H21 2.86 1.53 -0.07 0.04 0.00 0.04 -0.65 0.78 -0.46 0.02
H22 2.42 3.15 -0.78 -0.04 0.03 0.00 0.00 0.42 0.20 -0.01
H23 3.59 2.02 -2.42 -0.01 0.01 0.02 1.57 0.10 -0.35 0.01
H24 2.68 0.61 -2.26 -0.03 -0.05 0.05 0.55 0.81 -0.04 0.03

Sum of the work: 1.66 eV. Energy above the relaxed shape: 1.67 eV

# C#CC[C@H](O)[C@@H](O)C[Si](C)(C)C

atom x y z dx dy dz Fx Fy Fz work
C1 2.73 -3.06 -3.67 -0.11 0.00 -0.25 -6.42 4.98 12.69 1.23
C2 2.23 -2.55 -2.42 -0.02 0.08 0.04 5.69 -6.31 -11.93 0.55
C3 1.67 -1.89 -1.33 0.11 0.12 0.00 -4.21 -6.16 1.41 0.60
C4 1.52 -0.62 -1.71 0.16 -0.11 -0.13 -6.10 9.57 0.62 1.05
O5 2.55 0.16 -2.08 -0.05 0.04 -0.23 -8.65 8.94 10.99 0.87
C6 0.74 0.28 -0.46 -0.05 0.07 -0.09 2.90 -5.40 4.26 0.45
O7 0.93 1.61 -0.56 0.22 0.01 0.11 -2.25 1.54 0.37 0.22
C8 -0.70 -0.39 0.12 -0.10 -0.14 0.10 0.67 5.25 -2.74 0.54
Si9 -1.52 0.93 1.62 -0.09 0.11 0.28 -4.61 -3.64 -10.62 1.48
C10 -2.90 -0.18 2.05 -0.11 0.04 -0.06 2.96 -1.27 4.47 0.32
C11 -0.16 1.18 2.41 0.01 -0.09 -0.23 6.87 3.48 8.90 1.15
C12 -2.08 2.37 0.57 0.10 0.02 -0.02 -6.82 -2.58 3.58 0.40
H13 3.39 -3.26 -4.39 0.04 0.22 -0.14 2.25 -0.83 -2.55 -0.13
H14 2.22 -1.99 -0.46 0.08 0.16 -0.04 1.03 -0.40 1.75 0.03
H15 0.48 -2.34 -1.12 -0.11 0.15 0.07 3.31 1.10 -0.39 0.11
H16 0.78 -0.34 -2.45 0.10 0.03 -0.03 -0.73 -1.48 -0.64 0.05
H17 3.07 -0.17 -2.55 0.06 0.16 0.05 11.93 -7.80 -10.99 0.54
H18 1.45 -0.04 0.53 -0.03 -0.09 0.07 -1.13 0.39 -2.16 0.08
H19 1.53 1.82 -1.24 -0.02 -0.02 -0.17 1.14 0.01 -1.19 -0.09
H20 -0.44 -1.31 0.56 0.10 -0.04 0.14 0.24 -1.45 0.30 -0.06
H21 -1.23 -0.41 -0.88 0.01 -0.12 -0.02 -0.40 -0.70 1.31 -0.03
H22 -3.62 -0.48 1.33 -0.10 0.05 -0.04 -0.53 -0.17 -0.50 -0.03
H23 -2.34 -1.09 2.67 0.04 0.03 0.09 -1.35 1.59 -2.12 0.10
H24 -3.24 0.28 2.97 0.07 -0.07 0.09 -1.58 0.22 0.18 0.05
H25 0.77 1.76 2.16 0.15 -0.12 -0.05 -1.58 0.15 -0.64 0.11
H26 0.36 0.51 3.10 0.07 0.13 0.02 -0.71 -0.90 -0.29 0.09
H27 -0.75 1.82 3.32 -0.12 -0.01 -0.13 1.69 -0.65 -1.55 0.00
H28 -1.57 2.90 -0.04 -0.16 -0.07 -0.18 4.77 3.42 -3.40 0.20
H29 -2.87 2.01 -0.25 0.04 -0.08 -0.07 0.98 0.24 2.12 0.06
H30 -2.65 3.13 1.25 0.05 0.19 -0.10 0.65 -1.15 -1.21 0.03

Sum of the work: 9.97 eV. Energy above the relaxed shape: 10.98 eV